Vibrations, computed (isolated molecules, harmonic)

CNCNc1c(S)c(C(C)=O)c(N)c(SC)c1C(F)F, C12H17F2N3OS2

Frequencies (harmonic, cm-1): 34, 40, 44, 52, 60, 67, 89, 94, 114, 155, 166, 172, 177, 179, 196, 216, 236, 243, 246, 256, 284, 322, 339, 353, 383, 387, 419, 440, 473, 497, 529, 534, 556, 578, 581, 602, 653, 664, 697, 718, 720, 790, 807, 818, 837, 872, 937, 958, 984, 992, 997, 1003, 1034, 1048, 1054, 1070, 1115, 1118, 1151, 1160, 1190, 1207, 1224, 1277, 1295, 1303, 1339, 1354, 1385, 1393, 1396, 1399, 1436, 1455, 1463, 1474, 1474, 1482, 1485, 1493, 1495, 1505, 1525, 1542, 1587, 1596, 1642, 1727, 2607, 2974, 2980, 3039, 3049, 3056, 3082, 3131, 3134, 3148, 3149, 3163, 3164, 3517, 3531, 3571, 3644
Zero-point energy: 7.836 eV
Entropy at 298.15 K (vibrations below 60 cm^-1 counted as 60): 651.9 J/(mol K)
Rotational constants (GHz): 0.321, 0.245, 0.154

Cl/C=C/C=C/C=C/CCl, C7H8Cl2

Frequencies (harmonic, cm-1): 35, 58, 80, 121, 174, 195, 231, 281, 347, 366, 414, 534, 540, 720, 789, 835, 860, 887, 922, 936, 973, 1019, 1098, 1153, 1162, 1191, 1228, 1272, 1292, 1314, 1324, 1330, 1367, 1491, 1619, 1672, 1696, 3089, 3143, 3148, 3150, 3155, 3168, 3178, 3210
Zero-point energy: 3.519 eV
Entropy at 298.15 K (vibrations below 60 cm^-1 counted as 60): 428.2 J/(mol K)
Rotational constants (GHz): 8.154, 0.218, 0.216

Cl/C=C/C=C/C=C\CCl, C7H8Cl2

Frequencies (harmonic, cm-1): 24, 67, 76, 96, 198, 207, 242, 276, 332, 396, 484, 509, 608, 710, 789, 811, 860, 880, 930, 937, 982, 1011, 1016, 1132, 1166, 1199, 1228, 1271, 1283, 1313, 1318, 1338, 1442, 1499, 1614, 1667, 1687, 3100, 3150, 3152, 3164, 3173, 3176, 3187, 3210
Zero-point energy: 3.528 eV
Entropy at 298.15 K (vibrations below 60 cm^-1 counted as 60): 428.6 J/(mol K)
Rotational constants (GHz): 3.666, 0.262, 0.249

Cl/C=C/C=C\C=C\CCl, C7H8Cl2

Frequencies (harmonic, cm-1): 31, 70, 92, 114, 170, 181, 223, 278, 367, 388, 459, 499, 643, 719, 769, 830, 858, 870, 920, 942, 978, 1009, 1048, 1105, 1158, 1199, 1241, 1266, 1282, 1313, 1323, 1350, 1448, 1491, 1607, 1665, 1694, 3089, 3150, 3156, 3163, 3170, 3176, 3198, 3210
Zero-point energy: 3.528 eV
Entropy at 298.15 K (vibrations below 60 cm^-1 counted as 60): 428.4 J/(mol K)
Rotational constants (GHz): 2.900, 0.277, 0.259

C[S@@](=O)COC(=O)Cc1ccc([N+](=O)[O-])cc1, C10H11NO5S

Frequencies (harmonic, cm-1): 6, 24, 45, 53, 62, 72, 93, 140, 214, 221, 234, 263, 271, 305, 337, 340, 388, 417, 423, 488, 518, 530, 572, 637, 650, 666, 684, 698, 717, 762, 829, 850, 854, 876, 891, 926, 952, 957, 984, 998, 1013, 1037, 1065, 1106, 1122, 1134, 1161, 1200, 1213, 1240, 1268, 1320, 1332, 1338, 1346, 1381, 1387, 1449, 1455, 1462, 1465, 1475, 1539, 1585, 1654, 1657, 1830, 3047, 3054, 3090, 3109, 3153, 3165, 3167, 3186, 3197, 3236, 3236
Zero-point energy: 5.630 eV
Entropy at 298.15 K (vibrations below 60 cm^-1 counted as 60): 549.8 J/(mol K)
Rotational constants (GHz): 1.439, 0.149, 0.143

O=CC(=O)C(=O)c1ccncc1, C8H5NO3

Frequencies (harmonic, cm-1): 33, 36, 110, 131, 146, 163, 255, 315, 378, 410, 435, 506, 553, 625, 672, 713, 734, 775, 860, 893, 947, 990, 1004, 1007, 1010, 1088, 1107, 1192, 1240, 1256, 1331, 1361, 1367, 1441, 1527, 1608, 1640, 1735, 1759, 1775, 2988, 3184, 3186, 3216, 3217
Zero-point energy: 3.156 eV
Entropy at 298.15 K (vibrations below 60 cm^-1 counted as 60): 426.4 J/(mol K)
Rotational constants (GHz): 2.031, 0.585, 0.526